**Calculated enthalpies of isomers (gas phase, 298.15 K)**

C9H9ClO2S (±0.02 eV)

isomer: relative enthalpy (eV)
C=Cc1ccc(S(C)(=O)=O)cc1Cl: 0.351
C=C[C@H](OC(=O)CCl)c1cccs1: 0.265
CS(=O)(=O)/C=C/c1cccc(Cl)c1: 0.291
O=C(CCCl)C(=O)Cc1cccs1: 0.000

C11H16N2 (±0.01 eV)

CN(C)C/C=N/Cc1ccccc1: 0.000
CN(C)C/C=N\Cc1ccccc1: 0.136

C9H10O2 (±0.009 eV)

O[C@H](c1ccccc1)[C@@H]1CO1: 0.000
O[C@H](c1ccccc1)[C@H]1CO1: 0.037